## Computed bond lengths and angles (isolated molecules, atoms numbered as in the SMILES, hydrogens last)

### O=N[C@@H](CCCO)c1ccc(F)cc1

| bond | length (Å) |
| --- | --- |
| O1=N2 | 1.205 |
| N2-C3 | 1.503 |
| C3-C4 | 1.528 |
| C4-C5 | 1.525 |
| C5-C6 | 1.514 |
| C6-O7 | 1.422 |
| C3-C8 | 1.503 |
| C8:C9 | 1.393 |
| C9:C10 | 1.391 |
| C10:C11 | 1.382 |
| C11-F12 | 1.342 |
| C11:C13 | 1.384 |
| C13:C14 | 1.389 |
| C14:C8 | 1.396 |

| angle | value (degrees) |
| --- | --- |
| O1-N2-C3 | 113.4 |
| N2-C3-C4 | 105.9 |
| N2-C3-C8 | 107.0 |
| C4-C3-C8 | 114.3 |
| C3-C4-C5 | 113.5 |
| C4-C5-C6 | 113.6 |
| C5-C6-O7 | 107.9 |
| C3-C8-C9 | 120.1 |
| C3-C8-C14 | 121.0 |
| C9-C8-C14 | 118.9 |
| C8-C9-C10 | 121.1 |
| C9-C10-C11 | 118.3 |
| C10-C11-F12 | 118.9 |
| C10-C11-C13 | 122.3 |

### C=CCc1cc(C)[nH]n1

| bond | length (Å) |
| --- | --- |
| C1=C2 | 1.332 |
| C2-C3 | 1.499 |
| C3-C4 | 1.496 |
| C4:C5 | 1.414 |
| C5:C6 | 1.377 |
| C6-C7 | 1.489 |
| C6:N8 | 1.353 |
| N8:N9 | 1.349 |
| N9:C4 | 1.328 |

| angle | value (degrees) |
| --- | --- |
| C1-C2-C3 | 124.3 |
| C2-C3-C4 | 112.2 |
| C3-C4-C5 | 128.3 |
| C3-C4-N9 | 120.5 |
| C5-C4-N9 | 111.2 |
| C4-C5-C6 | 105.3 |
| C5-C6-C7 | 132.0 |
| C5-C6-N8 | 105.6 |
| C7-C6-N8 | 122.4 |
| C6-N8-N9 | 113.5 |
| N8-N9-C4 | 104.4 |

### CS(=O)(=O)COC(=S)CCF

| bond | length (Å) |
| --- | --- |
| C1-S2 | 1.763 |
| S2=O3 | 1.431 |
| S2=O4 | 1.429 |
| S2-C5 | 1.787 |
| C5-O6 | 1.416 |
| O6-C7 | 1.337 |
| C7=S8 | 1.625 |
| C7-C9 | 1.502 |
| C9-C10 | 1.516 |
| C10-F11 | 1.389 |

| angle | value (degrees) |
| --- | --- |
| C1-S2-O3 | 109.4 |
| C1-S2-O4 | 108.7 |
| C1-S2-C5 | 102.7 |
| O3-S2-O4 | 120.8 |
| O3-S2-C5 | 105.2 |
| O4-S2-C5 | 108.6 |
| S2-C5-O6 | 106.8 |
| C5-O6-C7 | 118.0 |
| O6-C7-S8 | 125.4 |
| O6-C7-C9 | 109.5 |
| S8-C7-C9 | 125.0 |
| C7-C9-C10 | 110.4 |
| C9-C10-F11 | 109.6 |

### C[C@@H]1CC(=O)N(C2CC2)C1

| bond | length (Å) |
| --- | --- |
| C1-C2 | 1.516 |
| C2-C3 | 1.528 |
| C3-C4 | 1.519 |
| C4=O5 | 1.213 |
| C4-N6 | 1.372 |
| N6-C7 | 1.424 |
| C7-C8 | 1.503 |
| C8-C9 | 1.503 |
| N6-C10 | 1.452 |
| C10-C2 | 1.531 |
| C9-C7 | 1.494 |

| angle | value (degrees) |
| --- | --- |
| C1-C2-C3 | 115.0 |
| C1-C2-C10 | 113.8 |
| C3-C2-C10 | 102.5 |
| C2-C3-C4 | 104.6 |
| C3-C4-O5 | 127.0 |
| C3-C4-N6 | 107.1 |
| O5-C4-N6 | 125.8 |
| C4-N6-C7 | 122.6 |
| C4-N6-C10 | 112.5 |
| C7-N6-C10 | 122.0 |
| N6-C7-C8 | 117.4 |
| N6-C7-C9 | 117.7 |
| C8-C7-C9 | 60.2 |
| C7-C8-C9 | 59.6 |

### CCNC(=O)Cc1ccccc1

| bond | length (Å) |
| --- | --- |
| C1-C2 | 1.520 |
| C2-N3 | 1.451 |
| N3-C4 | 1.352 |
| C4=O5 | 1.220 |
| C4-C6 | 1.527 |
| C6-C7 | 1.502 |
| C7:C8 | 1.396 |
| C8:C9 | 1.391 |
| C9:C10 | 1.391 |
| C10:C11 | 1.391 |
| C11:C12 | 1.391 |
| C12:C7 | 1.396 |

| angle | value (degrees) |
| --- | --- |
| C1-C2-N3 | 112.6 |
| C2-N3-C4 | 121.1 |
| N3-C4-O5 | 122.8 |
| N3-C4-C6 | 116.7 |
| O5-C4-C6 | 120.5 |
| C4-C6-C7 | 116.5 |
| C6-C7-C8 | 120.8 |
| C6-C7-C12 | 120.6 |
| C8-C7-C12 | 118.6 |
| C7-C8-C9 | 120.8 |
| C8-C9-C10 | 120.1 |
| C9-C10-C11 | 119.7 |
| C10-C11-C12 | 120.1 |
| C11-C12-C7 | 120.8 |

### c1nnc2c(n1)S[C@@H]1NCC[C@@H]1C2

| bond | length (Å) |
| --- | --- |
| C1:N2 | 1.325 |
| N2:N3 | 1.339 |
| N3:C4 | 1.323 |
| C4:C5 | 1.410 |
| C5:N6 | 1.320 |
| C5-S7 | 1.748 |
| S7-C8 | 1.872 |
| C8-N9 | 1.435 |
| N9-C10 | 1.460 |
| C10-C11 | 1.523 |
| C11-C12 | 1.544 |
| C12-C13 | 1.530 |
| N6:C1 | 1.342 |
| C12-C8 | 1.549 |
| C13-C4 | 1.490 |

| angle | value (degrees) |
| --- | --- |
| N2-C1-N6 | 127.4 |
| C1-N2-N3 | 117.9 |
| N2-N3-C4 | 118.7 |
| N3-C4-C5 | 120.8 |
| N3-C4-C13 | 119.8 |
| C5-C4-C13 | 119.4 |
| C4-C5-N6 | 121.0 |
| C4-C5-S7 | 118.3 |
| N6-C5-S7 | 120.7 |
| C5-N6-C1 | 114.1 |
| C5-S7-C8 | 98.1 |
| S7-C8-N9 | 110.5 |
| S7-C8-C12 | 114.3 |
| N9-C8-C12 | 104.6 |